Computed bond dissociation enthalpy by substituent (isolated molecules, 298.15 K, from a machine-learned potential, ±0.019 eV):

substituent	molecule	product	bond dissociation enthalpy (eV)
methyl	CCBCN	[CH2]C + [BH]CN	4.395
2-thienyl	NCBCc1cccs1	[BH]CN + [CH2]c1cccs1	3.871
4-methoxyphenyl	COc1ccc(CBCN)cc1	[CH2]c1ccc(OC)cc1 + [BH]CN	3.973
H	CBCN	[CH3] + [BH]CN	4.543
trimethylsilyl	C[Si](C)(C)CBCN	[CH2][Si](C)(C)C + [BH]CN	4.671

substituent	molecule	product	bond dissociation enthalpy (eV)
vinyl	C=CC1CN(F)CCO1	C=C[C]1CN(F)CCO1 + [H]	3.625
acetoxy	CC(=O)OC1CN(F)CCO1	CC(=O)O[C]1CN(F)CCO1 + [H]	4.282
phenyl	FN1CCOC(c2ccccc2)C1	FN1CCO[C](c2ccccc2)C1 + [H]	3.791
isopropyl	CC(C)C1CN(F)CCO1	CC(C)[C]1CN(F)CCO1 + [H]	4.187
chloro	FN1CCOC(Cl)C1	FN1CCO[C](Cl)C1 + [H]	4.189